Calculated positions (nm), relaxed positions (nm), forces (kJ/mol/nm, ±9) and work on the way back, half of force times distance (kJ/mol), distorted molecules. Atoms in the order of the SMILES, hydrogens last

# C#CCC[C@@H](O)Oc1ccccc1

25
positions, relaxed positions, forces, work
C -0.2581 -0.0625 -0.3297 -0.2581 -0.0625 -0.3297 38 -8 4 0.0
C -0.1442 -0.0944 -0.3056 -0.1442 -0.0944 -0.3056 -38 -3 -4 0.0
C -0.0056 -0.1304 -0.2750 -0.0056 -0.1304 -0.2750 -6 38 -14 0.0
C 0.0819 -0.0109 -0.2363 0.0819 -0.0109 -0.2363 18 32 -31 0.0
C 0.0399 0.0589 -0.1080 0.0399 0.0589 -0.1080 -46 -54 -35 0.0
O -0.0782 0.1321 -0.1199 -0.0782 0.1321 -0.1199 0 9 -9 0.0
O 0.0310 -0.0421 -0.0092 0.0310 -0.0421 -0.0092 -48 322 -307 0.0
C 0.0329 -0.0031 0.1220 0.0329 -0.0031 0.1220 413 -2390 481 0.0
C 0.0136 0.1280 0.1649 0.0136 0.1280 0.1649 80 -311 216 0.0
C 0.0200 0.1562 0.3012 0.0200 0.1562 0.3012 -10 15 -36 0.0
C 0.0437 0.0560 0.3941 0.0437 0.0560 0.3941 -9 -167 -384 0.0
C 0.0611 -0.0750 0.3499 0.0611 -0.0750 0.3499 145 -1676 -1795 0.0
C 0.0577 -0.1167 0.2104 0.0559 -0.1046 0.2146 -1417 10196 3800 70.9
H -0.3583 -0.0355 -0.3518 -0.3583 -0.0355 -0.3518 -6 -1 2 0.0
H -0.0051 -0.2033 -0.1942 -0.0051 -0.2033 -0.1942 1 -16 21 0.0
H 0.0374 -0.1786 -0.3627 0.0374 -0.1786 -0.3627 6 -9 -7 0.0
H 0.1840 -0.0465 -0.2230 0.1840 -0.0465 -0.2230 0 -4 -4 0.0
H 0.0822 0.0634 -0.3161 0.0822 0.0634 -0.3161 1 -26 12 0.0
H 0.1160 0.1309 -0.0777 0.1160 0.1309 -0.0777 24 18 6 0.0
H -0.1436 0.0777 -0.1653 -0.1436 0.0777 -0.1653 -5 2 8 0.0
H -0.0093 0.2062 0.0943 -0.0093 0.2062 0.0943 9 -62 -32 0.0
H 0.0048 0.2580 0.3342 0.0048 0.2580 0.3342 1 14 7 0.0
H 0.0480 0.0792 0.4995 0.0480 0.0792 0.4995 10 -71 -22 0.0
H 0.0794 -0.1542 0.4211 0.0794 -0.1542 0.4211 5 75 218 0.0
H 0.0701 -0.2055 0.1786 0.0701 -0.2055 0.1786 834 -5926 -2097 0.0

Sum of the work: 70.9 kJ/mol. Energy above the relaxed shape: 66.5 kJ/mol

# C#CCNC(N)=S

13
positions, relaxed positions, forces, work
C -0.0063 0.1817 -0.2560 -0.0172 0.1839 -0.2628 -8466 9205 -27182 148.7
C 0.0170 0.1520 -0.1591 0.0172 0.1456 -0.1539 7013 -9904 27267 103.3
C 0.0536 0.0844 -0.0121 0.0575 0.0988 -0.0216 3907 5462 -7910 84.5
N -0.0228 -0.0173 0.0143 -0.0145 -0.0229 0.0112 -2324 -3391 62 -0.2
C 0.0160 -0.0835 0.1203 0.0095 -0.0913 0.1249 -1725 -4277 3318 29.9
N -0.0675 -0.1994 0.1405 -0.0750 -0.1967 0.1461 339 4575 -2905 -3.2
S 0.1319 -0.0471 0.2424 0.1290 -0.0508 0.2325 -1147 -56 -1844 10.9
H -0.0619 0.2227 -0.3523 -0.0462 0.2183 -0.3590 2005 -1199 2495 10.0
H 0.0408 0.1642 0.0446 0.0386 0.1760 0.0532 -625 3322 3098 33.6
H 0.1633 0.0717 -0.0163 0.1644 0.0781 -0.0191 -561 -654 68 -2.5
H -0.1046 -0.0358 -0.0438 -0.1002 -0.0397 -0.0386 518 -316 717 3.6
H -0.1076 -0.2504 0.0672 -0.1166 -0.2415 0.0662 -400 -103 -1479 2.1
H -0.0501 -0.2554 0.2110 -0.0467 -0.2577 0.2206 1465 -2665 4294 26.2

Sum of the work: 446.8 kJ/mol. Energy above the relaxed shape: 414.6 kJ/mol